Calculated enthalpies of isomers of C10H12N2 (gas phase, 298.15 K, from a machine-learned potential, ±2 kJ/mol):

| isomer | relative enthalpy (kJ/mol) |
| --- | --- |
| CC[C@H](C#N)c1ccc(N)cc1 | 0 |
| CN(C)c1cccc2cc[nH]c12 | 32 |
| CN(C)c1ccc2cc[nH]c2c1 | 37 |
| c1ccc(CC2=NNCC2)cc1 | 96 |
| NC=C=CCc1ccc(N)cc1 | 156 |
| C#CC[C@H](N)Cc1ccncc1 | 178 |